Calculated geometry and vibrations (gas phase, Å, at the energy minimum):

CC(=O)N[C@H]1N[C@H]2S[C@@H](C(C)(C)C)[C@@](Br)(C#N)C[C@H]2S1, C13H20BrN3OS2:

40
C13H20BrN3OS2
N -0.11 2.36 -3.67
H -1.92 1.71 -0.08
H -2.26 -0.67 3.63
C 1.45 1.79 -5.44
H 0.08 -1.06 4.39
S -1.29 -0.62 0.08
C -1.08 1.10 -0.43
H -0.74 0.33 2.20
N 2.64 -2.37 1.03
N -1.08 1.10 -1.88
C 1.96 -1.45 1.21
C -0.64 2.39 -2.34
H -1.47 3.10 -2.34
H -0.40 3.08 -4.30
C 0.12 -1.95 3.75
C -0.38 -0.55 1.66
O 1.32 0.63 -3.35
C 1.12 -0.26 1.37
H 0.25 -3.32 1.33
H 0.10 2.17 1.06
H 1.32 0.05 -0.76
C -2.20 -1.56 3.01
H -2.52 -2.41 3.62
H 1.16 -2.15 3.50
H 2.36 2.37 -5.33
H -0.25 -2.79 4.34
H -1.03 -3.92 2.38
Br 1.88 0.72 2.93
C -0.77 -1.79 2.52
C 1.34 0.66 0.15
H -0.40 0.42 -2.20
H -1.44 -3.08 0.89
H -2.90 -1.46 2.18
H 1.70 0.84 -5.90
H 2.32 1.11 0.22
H 0.76 2.33 -6.07
C -0.74 -3.10 1.72
C 0.90 1.52 -4.07
S 0.60 3.04 -1.09
C 0.25 1.71 0.09

Vibrational wavenumbers, cm⁻¹: 28, 40, 57, 69, 77, 82, 98, 113, 123, 134, 152, 186, 210, 231, 236, 243, 251, 268, 280, 325, 329, 337, 351, 377, 385, 391, 403, 415, 423, 426, 439, 496, 508, 531, 587, 622, 642, 682, 691, 720, 729, 793, 800, 836, 849, 898, 924, 933, 944, 956, 959, 970, 997, 1015, 1040, 1058, 1059, 1074, 1102, 1106, 1115, 1154, 1176, 1193, 1209, 1235, 1242, 1255, 1270, 1274, 1281, 1289, 1323, 1334, 1357, 1390, 1399, 1404, 1407, 1412, 1440, 1476, 1482, 1488, 1492, 1494, 1497, 1515, 1518, 1522, 1527, 1556, 1750, 2282, 3030, 3040, 3043, 3052, 3056, 3059, 3068, 3081, 3096, 3104, 3108, 3114, 3125, 3131, 3134, 3135, 3146, 3165, 3470, 3665
Zero-point energy: 8.839 eV
Entropy at 298.15 K (vibrations below 60 cm^-1 counted as 60): 643.2 J/(mol K)
Rotational constants (GHz): 0.400, 0.153, 0.139

CCO/N=C/N(C(=O)c1cnno1)[C@@]1(Cl)CC[C@H](C(F)F)CC1, C13H17ClF2N4O3:

40
C13H17ClF2N4O3
Cl 1.16 -2.05 -1.39
F 0.93 -4.77 3.61
F 2.59 -3.40 3.97
O 0.86 2.41 -2.68
H -0.16 5.58 -2.12
C 1.79 -3.91 3.00
H 2.65 -2.34 0.97
H -1.33 -1.79 1.26
N -3.81 2.99 -1.29
H 0.26 0.08 -2.70
H 0.67 -3.97 0.53
C 0.09 -3.39 1.25
C 2.00 -1.82 1.67
H -1.30 -2.70 -0.25
N -3.49 2.40 -2.35
C -2.35 1.47 -0.70
N 0.39 1.80 -1.53
H 1.57 4.17 -3.28
C -3.14 2.45 -0.21
C -0.31 4.51 -2.27
C 1.02 3.81 -2.42
H 2.42 -4.50 2.32
O -1.66 0.38 1.23
H -3.28 2.79 0.79
H 0.68 -0.12 1.67
O -2.53 1.39 -2.02
C -0.68 -2.29 0.54
N -0.50 -0.14 -0.69
C 1.25 -0.70 0.95
C -1.46 0.54 0.04
H -0.85 4.12 -1.41
C 0.11 0.57 -1.75
C 0.25 -1.24 -0.06
H 2.64 -1.38 2.44
C 1.03 -2.81 2.31
H -0.62 -4.07 1.72
H -0.92 4.37 -3.16
H 0.45 -2.30 3.08
H 1.64 3.93 -1.53
H 1.94 -0.03 0.45

Vibrational wavenumbers, cm⁻¹: 25, 30, 37, 47, 54, 63, 71, 95, 106, 130, 144, 166, 188, 197, 202, 221, 249, 257, 266, 281, 323, 346, 362, 386, 392, 406, 415, 449, 469, 485, 535, 558, 567, 593, 599, 625, 666, 684, 698, 753, 787, 799, 811, 836, 853, 909, 914, 938, 946, 956, 977, 987, 996, 1000, 1044, 1066, 1091, 1101, 1106, 1108, 1118, 1123, 1151, 1173, 1179, 1196, 1201, 1204, 1256, 1275, 1286, 1305, 1318, 1326, 1333, 1348, 1359, 1369, 1375, 1388, 1394, 1398, 1403, 1407, 1420, 1430, 1449, 1483, 1492, 1496, 1498, 1499, 1511, 1514, 1610, 1651, 1730, 3032, 3042, 3046, 3048, 3054, 3059, 3073, 3077, 3105, 3108, 3111, 3118, 3127, 3137, 3140, 3210, 3309
Zero-point energy: 8.420 eV
Entropy at 298.15 K (vibrations below 60 cm^-1 counted as 60): 655.8 J/(mol K)
Rotational constants (GHz): 0.475, 0.119, 0.109

C1CCC[C@H]2NCNC[C@@H]2CC1, C10H20N2:

32
C10H20N2
H 0.57 1.86 0.29
H 1.65 -0.36 0.18
H -2.40 2.14 2.30
H -1.32 0.51 3.68
H -0.27 2.37 -1.16
C -0.15 -1.27 0.93
C -0.25 1.60 -0.38
H 1.64 -2.72 -0.51
H -2.12 2.54 0.07
C -1.49 1.67 1.91
H 0.79 0.20 2.22
H 1.97 -0.26 -3.83
H 0.15 -2.30 1.14
C -1.33 0.33 2.60
H -0.85 -0.12 -1.52
H 0.12 -1.17 3.05
H -0.67 2.33 2.19
H -2.21 -0.29 2.41
C 1.11 -1.98 -1.11
C 0.08 0.30 -1.11
H 0.39 -0.96 -3.47
N 0.92 0.62 -2.27
H -2.22 0.81 0.07
C -0.07 -0.47 2.24
C -1.59 1.64 0.38
H -1.19 -1.34 0.59
H 1.76 1.10 -1.95
C 0.73 -0.78 -0.23
H 0.19 -2.46 -1.47
H 2.84 -1.35 -1.97
C 1.30 -0.56 -3.02
N 1.92 -1.64 -2.27

Vibrational wavenumbers, cm⁻¹: 65, 83, 163, 180, 205, 244, 271, 320, 326, 361, 370, 405, 466, 481, 510, 521, 636, 715, 764, 797, 808, 836, 838, 875, 923, 956, 966, 984, 993, 1004, 1062, 1077, 1086, 1097, 1117, 1125, 1140, 1150, 1166, 1179, 1190, 1206, 1247, 1256, 1262, 1303, 1306, 1314, 1331, 1345, 1363, 1367, 1382, 1384, 1388, 1396, 1397, 1402, 1402, 1408, 1479, 1483, 1488, 1490, 1493, 1494, 1498, 1503, 1505, 1511, 2975, 2989, 3009, 3014, 3014, 3016, 3018, 3024, 3028, 3040, 3050, 3058, 3065, 3069, 3072, 3076, 3083, 3110, 3484, 3503
Zero-point energy: 8.155 eV
Entropy at 298.15 K (vibrations below 60 cm^-1 counted as 60): 429.3 J/(mol K)
Rotational constants (GHz): 1.750, 0.622, 0.490